Calculated acidities (gas phase, 298.15 K, from a machine-learned potential, ±0.5 kcal/mol):

**C#Cn1cnc(F)c1**

{"ion_formed": "[C-]#Cn1cnc(F)c1", "atom": "C", "deprotonation_enthalpy_kcal_per_mol": 358.8}

**C#Cn1cnc(N)c1**

{"ion_formed": "[C-]#Cn1cnc(N)c1", "atom": "C", "deprotonation_enthalpy_kcal_per_mol": 364.5}
{"ion_formed": "C#Cn1cnc([NH-])c1", "atom": "N", "deprotonation_enthalpy_kcal_per_mol": 368.9}

**C#Cn1cnc(NO)c1**

{"ion_formed": "C#Cn1cnc([N-]O)c1", "atom": "N", "deprotonation_enthalpy_kcal_per_mol": 360.6}
{"ion_formed": "[C-]#Cn1cnc(NO)c1", "atom": "C", "deprotonation_enthalpy_kcal_per_mol": 361.8}
{"ion_formed": "C#Cn1cnc(N[O-])c1", "atom": "O", "deprotonation_enthalpy_kcal_per_mol": 363.9}